**Computed reaction enthalpies from bond strengths (isolated molecules, 298.15 K, bond dissociation enthalpies in kcal/mol, from a machine-learned potential, ±0.8 kcal/mol)**

CC(C)c1cc(C(O)C2CCSC2)cc(C(C)(C)Br)c1C(F)F + chloromethane, CCl → methane, C + CC(C)c1cc(C(O)C2CCSC2)cc(C(C)(C)Br)c1C(F)(F)Cl
Broken: H-C in CC(C)c1cc(C(O)C2CCSC2)cc(C(C)(C)Br)c1C(F)F 97.9, C-Cl in chloromethane, CCl 83.6
Formed: H-C in methane, C 104.7, C-Cl in CC(C)c1cc(C(O)C2CCSC2)cc(C(C)(C)Br)c1C(F)(F)Cl 73.5
ΔH = 181.5 - 178.2 = 3.3 kcal/mol